## Electron affinities of radicals (computed, gas phase, 298.15 K, ±0.6 kcal/mol)

radical: anion; electron affinity (kcal/mol)
[CH2]C(=O)C1CN(P(C)C)c2nc(Br)sc2C1C(=O)O: [CH2-]C(=O)C1CN(P(C)C)c2nc(Br)sc2C1C(=O)O; 58.5
CC(=O)C1CN(P(C)C)c2nc(Br)sc2[C]1C(=O)O: CC(=O)C1CN(P(C)C)c2nc(Br)sc2[C-]1C(=O)O; 50.5
COCS[CH]C=O: COCS[CH-]C=O; 49.5
[CH2]C(=O)C1(NN)CCC2CCCCNC2N1: [CH2-]C(=O)C1(NN)CCC2CCCCNC2N1; 50.0
CC(=O)C1([N]N)CCC2CCCCNC2N1: CC(=O)C1([N-]N)CCC2CCCCNC2N1; 14.8
CC(=O)C1(NN)CCC2CCCC[N]C2N1: CC(=O)C1(NN)CCC2CCCC[N-]C2N1; 29.8
CC(=O)C1(NN)CCC2CCCCNC2[N]1: CC(=O)C1(NN)CCC2CCCCNC2[N-]1; 39.6